Bonds broken and formed (computed, gas phase, 298.15 K, bond dissociation enthalpies in kJ/mol, machine-learned potential, ±2 kJ/mol):

CC(C)(N)CC(=O)O + chlorine, ClCl -> CC(C)(N)Cl + O=C(O)CCl: ΔH -88.8 kJ/mol
  broken: C-C in CC(C)(N)CC(=O)O 335.8, Cl-Cl in chlorine, ClCl 242.0
  formed: C-Cl in CC(C)(N)Cl 349.1, C-Cl in O=C(O)CCl 317.5

CSc1cnc(C#N)cn1 + hydrogen chloride, Cl -> CSc1cnc(C#N)c(Cl)n1 + hydrogen, [H][H]: ΔH 66.2 kJ/mol
  broken: C-H in CSc1cnc(C#N)cn1 456.0, Cl-H in hydrogen chloride, Cl 431.1
  formed: C-Cl in CSc1cnc(C#N)c(Cl)n1 385.5, H-H in hydrogen, [H][H] 435.4

C#CC=CP + hydrogen peroxide, OO -> OC=CP + hydroxyacetylene, C#CO: ΔH -193.0 kJ/mol
  broken: C-C in C#CC=CP 573.0, O-O in hydrogen peroxide, OO 209.5
  formed: C-O in OC=CP 463.2, C-O in hydroxyacetylene, C#CO 512.3

COC(=O)n1ccc(=O)cc1 + chloromethane, CCl -> methyl acetate, COC(C)=O + O=c1ccn(Cl)cc1: ΔH 131.6 kJ/mol
  broken: C-N in COC(=O)n1ccc(=O)cc1 356.3, C-Cl in chloromethane, CCl 349.7
  formed: C-C in methyl acetate, COC(C)=O 395.3, N-Cl in O=c1ccn(Cl)cc1 179.1